Enthalpies of homolysis, calculated (gas phase, 298.15 K, ±2 kJ/mol)

**FC(F)(F)CCCCCc1ccccc1**

bond	radicals formed	enthalpy of homolysis (kJ/mol)
C-F	fluorine atom ([F]) + F[C](F)CCCCCc1ccccc1	535.2
C-H	FC(F)(F)CCCCCc1cc[c]cc1 + hydrogen atom ([H])	472.6
C-H	FC(F)(F)CCCCCc1c[c]ccc1 + hydrogen atom ([H])	470.8
C-H	FC(F)(F)CCCCCc1[c]cccc1 + hydrogen atom ([H])	470.4
C-C	[CH2]CCCCC(F)(F)F + phenyl radical ([c]1ccccc1)	430.6
C-H	FC(F)(F)[CH]CCCCc1ccccc1 + hydrogen atom ([H])	426.8
C-C	F[C](F)F + [CH2]CCCCc1ccccc1	426.7
C-H	FC(F)(F)CCC[CH]Cc1ccccc1 + hydrogen atom ([H])	416.0
C-H	FC(F)(F)CC[CH]CCc1ccccc1 + hydrogen atom ([H])	415.6
C-H	FC(F)(F)C[CH]CCCc1ccccc1 + hydrogen atom ([H])	413.5
C-C	[CH2]C(F)(F)F + [CH2]CCCc1ccccc1	389.4
C-C	[CH2]CC(F)(F)F + [CH2]CCc1ccccc1	377.9
C-C	[CH2]CCC(F)(F)F + [CH2]Cc1ccccc1	376.8
C-H	FC(F)(F)CCCC[CH]c1ccccc1 + hydrogen atom ([H])	370.1
C-C	[CH2]CCCC(F)(F)F + benzyl radical ([CH2]c1ccccc1)	324.0

**FC(F)(F)CCCCCl**

bond	radicals formed	enthalpy of homolysis (kJ/mol)
C-F	fluorine atom ([F]) + F[C](F)CCCCCl	534.9
C-H	FC(F)(F)[CH]CCCCl + hydrogen atom ([H])	425.4
C-C	F[C](F)F + [CH2]CCCCl	423.5
C-H	FC(F)(F)C[CH]CCCl + hydrogen atom ([H])	417.3
C-H	FC(F)(F)CC[CH]CCl + hydrogen atom ([H])	411.6
C-H	FC(F)(F)CCC[CH]Cl + hydrogen atom ([H])	408.5
C-C	[CH2]C(F)(F)F + [CH2]CCCl	388.9
C-C	[CH2]CC(F)(F)F + [CH2]CCl	375.2
C-C	[CH2]CCC(F)(F)F + [CH2]Cl	370.2
C-Cl	[CH2]CCCC(F)(F)F + chlorine atom ([Cl])	353.9

**FC(F)(F)CCCCS**

bond	radicals formed	enthalpy of homolysis (kJ/mol)
C-F	fluorine atom ([F]) + F[C](F)CCCCS	534.9
C-H	FC(F)(F)[CH]CCCS + hydrogen atom ([H])	426.8
C-C	F[C](F)F + [CH2]CCCS	424.4
C-H	FC(F)(F)C[CH]CCS + hydrogen atom ([H])	416.0
C-H	FC(F)(F)CC[CH]CS + hydrogen atom ([H])	409.7
C-H	FC(F)(F)CCC[CH]S + hydrogen atom ([H])	392.8
C-C	[CH2]C(F)(F)F + [CH2]CCS	387.8
C-C	[CH2]CC(F)(F)F + [CH2]CS	372.3
S-H	FC(F)(F)CCCC[S] + hydrogen atom ([H])	363.4
C-C	[CH2]CCC(F)(F)F + [CH2]S	348.1
C-S	[CH2]CCCC(F)(F)F + sulfanyl radical ([SH])	311.2

**N#CCCCCCc1ccccc1**

bond	radicals formed	enthalpy of homolysis (kJ/mol)
C-C	[C]#N + [CH2]CCCCc1ccccc1	509.4
C-H	N#CCCCCCc1cc[c]cc1 + hydrogen atom ([H])	472.5
C-H	N#CCCCCCc1c[c]ccc1 + hydrogen atom ([H])	470.9
C-H	N#CCCCCCc1[c]cccc1 + hydrogen atom ([H])	470.1
C-C	[CH2]CCCCC#N + phenyl radical ([c]1ccccc1)	431.4
C-H	N#CC[CH]CCCc1ccccc1 + hydrogen atom ([H])	417.4
C-H	N#CCCC[CH]Cc1ccccc1 + hydrogen atom ([H])	412.7
C-H	N#CCC[CH]CCc1ccccc1 + hydrogen atom ([H])	409.5
C-H	N#C[CH]CCCCc1ccccc1 + hydrogen atom ([H])	390.3
C-C	[CH2]CC#N + [CH2]CCc1ccccc1	381.1
C-C	[CH2]CCC#N + [CH2]Cc1ccccc1	377.9
C-H	N#CCCCC[CH]c1ccccc1 + hydrogen atom ([H])	371.7
C-C	[CH2]C#N + [CH2]CCCc1ccccc1	349.9
C-C	[CH2]CCCC#N + benzyl radical ([CH2]c1ccccc1)	324.0